## Geometry and vibrations of CC#Cc1ccc(O[P@@](C)[C@@H](F)[Si](C)(C)C)n1C#CC1CCCC1, C19H27FNOPSi (calculated, gas phase, Å, at the energy minimum)

51
C19H27FNOPSi
C -2.9870 2.5790 1.3339
H 2.7154 -0.8274 3.5781
H 0.1962 -1.8361 3.5521
H -4.7964 3.6551 1.4453
C -2.3805 -0.2757 -3.6372
H -3.9615 3.7587 -0.1045
O 0.4606 -2.0948 0.6366
H -1.3801 0.3168 4.0966
Si 3.5752 -0.4172 1.2939
H -4.5436 -0.0290 -3.7969
C 3.6852 -0.5735 3.1491
H 4.4020 -1.3394 3.4489
C -1.4032 0.6945 -2.9572
C 1.5602 -4.3344 -0.0324
C -2.2991 1.6303 1.6331
H -3.3508 4.6562 1.2861
C -1.1442 0.3073 -1.5700
C -1.0203 0.0079 -0.4096
H -2.3535 -0.0872 -4.7119
H 2.7291 1.8384 0.8266
H 2.4212 -4.9984 0.0458
C -1.4853 0.5173 1.9361
H -4.3760 2.2219 -3.0555
H -3.9937 -0.5322 -2.2098
N -0.9134 -0.2513 0.9115
H 4.0076 -2.8032 0.8574
C -1.0938 -0.0443 3.1247
C -3.6244 1.5787 -2.6006
H 1.9446 0.6625 -0.2295
H 4.0068 0.3730 3.5873
H -3.7454 1.6424 -1.5195
H -2.1831 2.3926 -4.0094
H -1.7881 2.7668 -2.3274
C -0.2681 -1.1728 2.8455
C 2.2960 0.8372 0.7883
C -0.1796 -1.2644 1.4814
H -0.4598 0.7749 -3.4974
C -3.8170 3.7229 0.9746
H 1.5250 -3.8996 -1.0284
C 3.1681 -2.1450 0.5865
F 3.1677 -2.0448 -0.8224
H 5.5544 1.0095 0.8931
C -2.2022 2.0076 -2.9883
H 1.4326 0.8243 1.4539
H -2.1200 -1.3185 -3.4699
P 1.7081 -3.0393 1.2343
H 0.6570 -4.9110 0.1553
C -3.7543 0.1046 -3.0595
H 5.1777 0.0344 -0.5289
C 5.2328 0.0215 0.5600
H 6.0008 -0.6968 0.8501

Harmonic vibrations (cm^-1): 13, 16, 20, 26, 30, 37, 53, 57, 62, 71, 81, 98, 102, 124, 136, 146, 149, 157, 159, 174, 190, 192, 198, 216, 221, 224, 240, 246, 271, 297, 312, 331, 338, 354, 406, 427, 442, 461, 479, 506, 552, 581, 624, 638, 643, 649, 654, 670, 686, 704, 713, 718, 729, 757, 763, 776, 814, 818, 832, 838, 842, 862, 869, 870, 880, 897, 901, 912, 915, 936, 962, 1002, 1010, 1028, 1038, 1054, 1054, 1072, 1090, 1094, 1103, 1179, 1183, 1229, 1240, 1244, 1272, 1288, 1288, 1290, 1294, 1296, 1313, 1317, 1322, 1342, 1351, 1353, 1365, 1390, 1417, 1457, 1459, 1461, 1462, 1468, 1470, 1472, 1476, 1485, 1487, 1490, 1492, 1497, 1500, 1521, 1560, 1614, 2300, 2340, 2978, 3026, 3028, 3029, 3042, 3044, 3045, 3047, 3057, 3069, 3075, 3096, 3107, 3109, 3109, 3111, 3114, 3116, 3117, 3117, 3118, 3122, 3124, 3134, 3152, 3259, 3274
Zero-point energy: 260.5 kcal/mol
Entropy at 298.15 K (vibrations below 60 cm^-1 counted as 60): 799.7 J/(mol K)
Rotational constants (GHz): 0.285, 0.125, 0.112